Calculated vibrations (gas phase, harmonic)

C=C(/C=C\c1ccc(OC)cc1)S(C)(=O)=O, C12H14O3S

Harmonic vibrations (cm^-1): 18, 27, 44, 78, 100, 122, 165, 183, 204, 209, 249, 277, 292, 314, 330, 372, 401, 422, 444, 476, 484, 516, 541, 580, 626, 658, 689, 715, 738, 783, 796, 818, 825, 839, 865, 949, 960, 973, 976, 978, 980, 1002, 1030, 1080, 1130, 1154, 1183, 1194, 1201, 1213, 1214, 1258, 1294, 1337, 1341, 1348, 1370, 1423, 1444, 1458, 1459, 1463, 1480, 1507, 1517, 1554, 1619, 1658, 1667, 1681, 3024, 3058, 3094, 3146, 3152, 3162, 3165, 3172, 3176, 3176, 3196, 3211, 3222, 3255
Zero-point energy: 625 kJ/mol
Entropy at 298.15 K (vibrations below 60 cm^-1 counted as 60): 530.2 J/(mol K)
Rotational constants (GHz): 1.323, 0.198, 0.186

C=C(/C=C/c1ccc(OC)cc1)SC, C12H14OS

Harmonic vibrations (cm^-1): 22, 44, 72, 84, 100, 139, 145, 170, 201, 225, 233, 270, 332, 379, 402, 423, 448, 500, 510, 573, 585, 645, 674, 701, 732, 736, 782, 820, 839, 869, 878, 916, 949, 976, 978, 984, 992, 1002, 1028, 1082, 1129, 1183, 1196, 1213, 1222, 1262, 1276, 1301, 1328, 1342, 1352, 1355, 1426, 1455, 1472, 1480, 1495, 1507, 1517, 1553, 1618, 1626, 1660, 1679, 3022, 3050, 3091, 3142, 3144, 3147, 3148, 3153, 3159, 3175, 3189, 3208, 3221, 3248
Zero-point energy: 599 kJ/mol
Entropy at 298.15 K (vibrations below 60 cm^-1 counted as 60): 507.9 J/(mol K)
Rotational constants (GHz): 1.850, 0.216, 0.200

C=C(/C=C/c1ccc(OC)cc1)c1ccco1, C15H14O2

Harmonic vibrations (cm^-1): 20, 38, 47, 80, 102, 134, 146, 178, 215, 231, 243, 271, 331, 381, 421, 427, 438, 514, 521, 570, 600, 608, 633, 653, 668, 733, 742, 754, 784, 819, 833, 839, 869, 877, 885, 900, 902, 934, 948, 976, 994, 1000, 1028, 1036, 1082, 1110, 1129, 1142, 1183, 1196, 1205, 1214, 1238, 1255, 1277, 1304, 1332, 1343, 1352, 1371, 1426, 1433, 1456, 1480, 1507, 1518, 1534, 1554, 1600, 1621, 1650, 1660, 1686, 3022, 3091, 3156, 3159, 3160, 3171, 3175, 3188, 3206, 3220, 3258, 3261, 3274, 3292
Zero-point energy: 657 kJ/mol
Entropy at 298.15 K (vibrations below 60 cm^-1 counted as 60): 518.2 J/(mol K)
Rotational constants (GHz): 1.422, 0.167, 0.152

C=C(/C=C\c1ccc(OC)cc1)c1ccco1, C15H14O2

Harmonic vibrations (cm^-1): 21, 36, 50, 63, 102, 119, 154, 182, 213, 248, 276, 288, 335, 380, 424, 445, 482, 511, 520, 554, 605, 614, 632, 643, 711, 733, 743, 753, 776, 799, 827, 829, 837, 858, 882, 899, 904, 929, 960, 970, 978, 988, 1030, 1031, 1082, 1107, 1128, 1131, 1183, 1193, 1198, 1211, 1213, 1246, 1256, 1292, 1336, 1345, 1355, 1407, 1427, 1441, 1462, 1480, 1506, 1518, 1531, 1553, 1604, 1619, 1648, 1660, 1687, 3022, 3090, 3142, 3158, 3158, 3167, 3173, 3192, 3206, 3221, 3255, 3259, 3272, 3289
Zero-point energy: 657 kJ/mol
Entropy at 298.15 K (vibrations below 60 cm^-1 counted as 60): 515.5 J/(mol K)
Rotational constants (GHz): 0.731, 0.331, 0.274

C=C(/C=C\c1ccc(OC)cc1)c1cccs1, C15H14OS

Harmonic vibrations (cm^-1): 20, 34, 56, 64, 98, 114, 158, 176, 211, 240, 269, 283, 334, 376, 415, 426, 441, 488, 510, 519, 542, 572, 612, 642, 675, 700, 707, 725, 735, 762, 783, 795, 826, 836, 851, 857, 871, 903, 919, 950, 965, 977, 986, 1030, 1048, 1082, 1082, 1105, 1128, 1183, 1194, 1203, 1213, 1246, 1256, 1291, 1335, 1339, 1351, 1375, 1414, 1441, 1462, 1478, 1480, 1506, 1518, 1552, 1566, 1618, 1636, 1660, 1676, 3021, 3090, 3140, 3148, 3157, 3164, 3174, 3192, 3205, 3214, 3221, 3227, 3241, 3252
Zero-point energy: 648 kJ/mol
Entropy at 298.15 K (vibrations below 60 cm^-1 counted as 60): 523.1 J/(mol K)
Rotational constants (GHz): 0.646, 0.332, 0.262

C=C(/C=C/c1ccc([N+](=O)[O-])cc1)B(O)O, C10H10BNO4

Harmonic vibrations (cm^-1): 4, 37, 49, 55, 70, 135, 143, 154, 230, 247, 292, 315, 346, 398, 416, 429, 495, 504, 531, 538, 552, 614, 641, 671, 686, 707, 718, 734, 769, 843, 844, 859, 881, 900, 942, 982, 995, 998, 1002, 1017, 1032, 1040, 1123, 1135, 1202, 1227, 1253, 1298, 1329, 1351, 1359, 1384, 1406, 1417, 1443, 1466, 1535, 1580, 1628, 1645, 1647, 1677, 3128, 3138, 3189, 3193, 3204, 3214, 3235, 3235, 3844, 3888
Zero-point energy: 510 kJ/mol
Entropy at 298.15 K (vibrations below 60 cm^-1 counted as 60): 516.0 J/(mol K)
Rotational constants (GHz): 1.807, 0.177, 0.163